Molecules relaxed and distorted, calculated positions (Å). Atoms in the order of the SMILES, hydrogens last

# N#CCCP(=O)(O)O

0.211 eV higher:
atom x y z
N1 1.080 0.544 -2.567
C2 0.621 -0.276 -1.918
C3 0.004 -1.267 -1.038
C4 -0.822 -0.536 0.066
P5 0.212 0.580 1.042
O6 1.473 -0.035 1.420
O7 0.288 1.926 0.233
O8 -0.732 0.924 2.237
H9 -0.656 -1.870 -1.630
H10 0.740 -1.869 -0.610
H11 -1.627 -0.006 -0.372
H12 -1.212 -1.296 0.764
H13 0.979 1.880 -0.463
H14 -0.331 1.297 2.961

Relaxed:
atom x y z
N1 1.109 0.545 -2.575
C2 0.613 -0.280 -1.935
C3 -0.021 -1.250 -1.040
C4 -0.830 -0.548 0.061
P5 0.215 0.551 1.029
O6 1.495 -0.046 1.398
O7 0.307 1.912 0.222
O8 -0.764 0.951 2.204
H9 -0.664 -1.901 -1.628
H10 0.766 -1.853 -0.591
H11 -1.662 0.015 -0.359
H12 -1.231 -1.301 0.738
H13 0.965 1.882 -0.484
H14 -0.297 1.323 2.959

# CC(=O)OC[C@@H](Cl)Cc1ccccc1

Relaxed:
atom x y z
C1 3.190 -1.742 1.880
C2 2.202 -0.659 2.194
O3 1.910 -0.273 3.295
O4 1.674 -0.148 1.061
C5 0.764 0.949 1.239
C6 -0.616 0.446 1.620
Cl7 -1.650 1.901 1.787
C8 -1.222 -0.545 0.629
C9 -1.297 -0.058 -0.793
C10 -0.228 -0.261 -1.667
C11 -0.283 0.197 -2.979
C12 -1.414 0.865 -3.435
C13 -2.486 1.069 -2.573
C14 -2.428 0.611 -1.262
H15 2.767 -2.443 1.164
H16 4.072 -1.293 1.425
H17 3.470 -2.251 2.794
H18 1.141 1.617 2.009
H19 0.731 1.456 0.279
H20 -0.580 -0.002 2.609
H21 -2.216 -0.813 0.987
H22 -0.607 -1.447 0.671
H23 0.654 -0.782 -1.315
H24 0.553 0.030 -3.643
H25 -1.462 1.221 -4.454
H26 -3.371 1.583 -2.923
H27 -3.264 0.771 -0.596

6.823 eV higher:
atom x y z
C1 3.229 -1.723 1.996
C2 2.249 -0.664 2.205
O3 1.802 -0.300 3.369
O4 1.598 -0.195 0.981
C5 0.729 0.999 1.250
C6 -0.510 0.459 1.735
Cl7 -1.601 1.889 1.751
C8 -1.130 -0.613 0.495
C9 -1.215 0.009 -0.838
C10 -0.164 -0.143 -1.733
C11 -0.037 0.156 -3.017
C12 -1.365 0.850 -3.320
C13 -2.273 1.084 -2.577
C14 -2.496 0.555 -1.140
H15 2.814 -2.376 1.178
H16 4.089 -1.260 1.503
H17 3.407 -2.350 2.866
H18 1.241 1.664 2.025
H19 0.755 1.468 0.292
H20 -0.563 -0.003 2.515
H21 -2.266 -0.852 0.937
H22 -0.575 -1.405 0.566
H23 0.667 -0.702 -1.253
H24 0.628 -0.047 -3.779
H25 -1.391 1.285 -4.487
H26 -3.414 1.560 -2.905
H27 -3.255 0.648 -0.531

# O=C(CF)[C@@H](O)Oc1ccccc1

Relaxed:
atom x y z
O1 3.441 1.112 1.177
C2 2.240 1.198 1.238
C3 1.540 1.501 2.540
F4 0.262 1.965 2.311
C5 1.381 0.908 0.006
O6 2.169 0.824 -1.121
O7 0.753 -0.306 0.360
C8 -0.384 -0.647 -0.335
C9 -1.197 -1.602 0.266
C10 -2.364 -2.004 -0.367
C11 -2.725 -1.455 -1.594
C12 -1.900 -0.509 -2.187
C13 -0.719 -0.102 -1.569
H14 1.482 0.585 3.127
H15 2.104 2.255 3.084
H16 0.624 1.676 -0.151
H17 3.060 0.594 -0.826
H18 -0.906 -2.009 1.223
H19 -2.997 -2.742 0.105
H20 -3.637 -1.764 -2.083
H21 -2.163 -0.086 -3.146
H22 -0.066 0.604 -2.059

0.700 eV higher:
atom x y z
O1 3.441 1.112 1.177
C2 2.240 1.198 1.238
C3 1.540 1.501 2.540
F4 0.262 1.965 2.311
C5 1.381 0.908 0.006
O6 2.169 0.824 -1.121
O7 0.753 -0.306 0.360
C8 -0.384 -0.647 -0.335
C9 -1.162 -1.652 0.381
C10 -2.364 -2.004 -0.367
C11 -2.725 -1.455 -1.594
C12 -1.900 -0.509 -2.187
C13 -0.719 -0.102 -1.569
H14 1.482 0.585 3.127
H15 2.104 2.255 3.084
H16 0.624 1.676 -0.151
H17 3.060 0.594 -0.826
H18 -0.906 -2.009 1.223
H19 -2.997 -2.742 0.105
H20 -3.637 -1.764 -2.083
H21 -2.163 -0.086 -3.146
H22 -0.066 0.604 -2.059

# CC#CC[C@@H](F)C(N)=O

Relaxed:
atom x y z
C1 2.743 1.133 -0.972
C2 1.473 0.414 -1.023
C3 0.424 -0.176 -1.076
C4 -0.856 -0.880 -1.107
C5 -1.413 -1.129 0.285
F6 -0.538 -1.939 0.999
C7 -1.655 0.180 1.020
N8 -0.957 0.343 2.160
O9 -2.447 0.982 0.567
H10 2.864 1.630 -0.012
H11 3.580 0.451 -1.110
H12 2.787 1.890 -1.753
H13 -0.750 -1.840 -1.613
H14 -1.597 -0.292 -1.649
H15 -2.364 -1.655 0.218
H16 -0.261 -0.326 2.427
H17 -1.035 1.217 2.645

3.711 eV higher:
atom x y z
C1 2.684 1.088 -1.046
C2 1.442 0.367 -0.864
C3 0.347 -0.200 -1.172
C4 -0.947 -0.928 -1.220
C5 -1.468 -1.139 0.214
F6 -0.407 -2.033 0.947
C7 -1.659 0.132 1.057
N8 -0.903 0.351 2.013
O9 -2.389 0.941 0.487
H10 2.724 1.641 -0.043
H11 3.461 0.429 -1.002
H12 2.853 1.803 -1.682
H13 -0.855 -1.846 -1.627
H14 -1.551 -0.318 -1.532
H15 -2.343 -1.662 0.186
H16 -0.134 -0.366 2.483
H17 -1.063 1.285 2.681

# COC(=O)[C@@H]1C(=O)OC[C@H]1C#N

0.323 eV higher:
atom x y z
C1 0.148 -0.859 3.238
O2 -0.486 -0.466 2.010
C3 0.351 -0.232 1.007
O4 1.552 -0.265 1.079
C5 -0.403 0.056 -0.270
C6 -0.691 -1.247 -1.023
O7 -1.016 -2.294 -0.562
O8 -0.490 -1.021 -2.483
C9 -0.170 0.320 -2.618
C10 0.394 0.854 -1.295
C11 0.260 2.299 -1.167
N12 0.128 3.444 -1.080
H13 0.749 -1.749 3.073
H14 0.780 -0.056 3.604
H15 -0.661 -1.061 3.928
H16 -1.363 0.520 -0.039
H17 0.555 0.333 -3.426
H18 -1.067 0.862 -2.916
H19 1.446 0.583 -1.192

Relaxed:
atom x y z
C1 0.148 -0.859 3.238
O2 -0.486 -0.466 2.010
C3 0.351 -0.232 1.007
O4 1.552 -0.265 1.079
C5 -0.403 0.056 -0.270
C6 -0.691 -1.247 -1.023
O7 -1.016 -2.294 -0.562
O8 -0.508 -1.042 -2.350
C9 -0.170 0.320 -2.618
C10 0.394 0.854 -1.295
C11 0.260 2.299 -1.167
N12 0.128 3.444 -1.080
H13 0.749 -1.749 3.073
H14 0.780 -0.056 3.604
H15 -0.661 -1.061 3.928
H16 -1.363 0.520 -0.039
H17 0.555 0.333 -3.426
H18 -1.067 0.862 -2.916
H19 1.446 0.583 -1.192

# CC(=O)/C=C\C(=O)O

0.328 eV higher:
atom x y z
C1 1.999 -0.273 1.226
C2 0.706 0.148 0.685
O3 0.074 1.091 1.197
C4 0.150 -0.562 -0.481
C5 -0.980 -0.458 -1.181
C6 -2.133 0.529 -1.127
O7 -3.005 0.428 -1.889
O8 -2.148 1.474 -0.118
H9 2.772 -0.204 0.441
H10 2.267 0.323 2.117
H11 1.985 -1.317 1.495
H12 0.847 -1.397 -0.849
H13 -1.142 -1.115 -2.031
H14 -1.337 1.363 0.487

Relaxed:
atom x y z
C1 2.000 -0.272 1.226
C2 0.663 0.158 0.700
O3 0.043 1.065 1.233
C4 0.170 -0.589 -0.484
C5 -0.960 -0.431 -1.194
C6 -2.118 0.519 -1.090
O7 -2.994 0.431 -1.914
O8 -2.156 1.416 -0.117
H9 2.752 -0.169 0.443
H10 2.271 0.330 2.086
H11 1.964 -1.327 1.500
H12 0.837 -1.377 -0.814
H13 -1.110 -1.101 -2.030
H14 -1.360 1.347 0.456